Effects of one substituent, calculated (isolated molecules, 298.15 K, from a machine-learned potential, ±3 kJ/mol):

Bond dissociation enthalpy:

substituent: molecule | product | bond dissociation enthalpy (kJ/mol)
hydroxymethyl: COCC(C)CCO | COC[C](C)CCO + [H] | 399.9
mercapto: COCC(C)CS | COC[C](C)CS + [H] | 401.6
carbamoyl: COCC(C)CC(N)=O | COC[C](C)CC(N)=O + [H] | 404.5
isopropyl: COCC(C)CC(C)C | COC[C](C)CC(C)C + [H] | 408.0
dimethylamino: COCC(C)CN(C)C | COC[C](C)CN(C)C + [H] | 408.2
cyclopropyl: COCC(C)CC1CC1 | COC[C](C)CC1CC1 + [H] | 408.8
H: COCC(C)C | COC[C](C)C + [H] | 409.6
acetamido: COCC(C)CNC(C)=O | COC[C](C)CNC(C)=O + [H] | 411.4
hydroxy: COCC(C)CO | COC[C](C)CO + [H] | 412.5
methoxycarbonyl: COCC(C)CC(=O)OC | COC[C](C)CC(=O)OC + [H] | 412.9
fluoro: COCC(C)CF | COC[C](C)CF + [H] | 413.2
cyano: COCC(C)CC#N | COC[C](C)CC#N + [H] | 415.8

dimethylamino: CN(C)C(NC(=O)c1ccccc1)C(F)(F)F | CN(C)[CH]C(F)(F)F + [NH]C(=O)c1ccccc1 | 360.3
methylthio: CSC(NC(=O)c1ccccc1)C(F)(F)F | CS[CH]C(F)(F)F + [NH]C(=O)c1ccccc1 | 362.1
mercapto: O=C(NC(S)C(F)(F)F)c1ccccc1 | [NH]C(=O)c1ccccc1 + FC(F)(F)[CH]S | 364.4
acetamido: CC(=O)NC(NC(=O)c1ccccc1)C(F)(F)F | CC(=O)N[CH]C(F)(F)F + [NH]C(=O)c1ccccc1 | 373.1
chloro: O=C(NC(Cl)C(F)(F)F)c1ccccc1 | [NH]C(=O)c1ccccc1 + FC(F)(F)[CH]Cl | 389.7
tert-butyl: CC(C)(C)C(NC(=O)c1ccccc1)C(F)(F)F | CC(C)(C)[CH]C(F)(F)F + [NH]C(=O)c1ccccc1 | 389.8
methoxy: COC(NC(=O)c1ccccc1)C(F)(F)F | CO[CH]C(F)(F)F + [NH]C(=O)c1ccccc1 | 393.1
bromo: O=C(NC(Br)C(F)(F)F)c1ccccc1 | [NH]C(=O)c1ccccc1 + FC(F)(F)[CH]Br | 393.5
carbamoyl: NC(=O)C(NC(=O)c1ccccc1)C(F)(F)F | NC(=O)[CH]C(F)(F)F + [NH]C(=O)c1ccccc1 | 393.7
isopropyl: CC(C)C(NC(=O)c1ccccc1)C(F)(F)F | CC(C)[CH]C(F)(F)F + [NH]C(=O)c1ccccc1 | 395.5
hydroxy: O=C(NC(O)C(F)(F)F)c1ccccc1 | [NH]C(=O)c1ccccc1 + O[CH]C(F)(F)F | 396.6
aminomethyl: NCC(NC(=O)c1ccccc1)C(F)(F)F | NC[CH]C(F)(F)F + [NH]C(=O)c1ccccc1 | 406.7

Proton affinity:

substituent: molecule | product | proton affinity (kJ/mol)
carboxy: O=C(O)c1ccnc(Cc2ccccc2)c1 | O=C(O)c1cc[nH+]c(Cc2ccccc2)c1 | 953.2
acetyl: CC(=O)c1ccnc(Cc2ccccc2)c1 | CC(=O)c1cc[nH+]c(Cc2ccccc2)c1 | 956.2
chloro: Clc1ccnc(Cc2ccccc2)c1 | Clc1cc[nH+]c(Cc2ccccc2)c1 | 956.2
ethynyl: C#Cc1ccnc(Cc2ccccc2)c1 | C#Cc1cc[nH+]c(Cc2ccccc2)c1 | 967.6
mercapto: Sc1ccnc(Cc2ccccc2)c1 | Sc1cc[nH+]c(Cc2ccccc2)c1 | 976.6
acetoxy: CC(=O)Oc1ccnc(Cc2ccccc2)c1 | CC(=O)Oc1cc[nH+]c(Cc2ccccc2)c1 | 980.5
vinyl: C=Cc1ccnc(Cc2ccccc2)c1 | C=Cc1cc[nH+]c(Cc2ccccc2)c1 | 983.3
hydroxymethyl: OCc1ccnc(Cc2ccccc2)c1 | OCc1cc[nH+]c(Cc2ccccc2)c1 | 986.5
isopropyl: CC(C)c1ccnc(Cc2ccccc2)c1 | CC(C)c1cc[nH+]c(Cc2ccccc2)c1 | 988.3
methylthio: CSc1ccnc(Cc2ccccc2)c1 | CSc1cc[nH+]c(Cc2ccccc2)c1 | 989.6
tert-butyl: CC(C)(C)c1ccnc(Cc2ccccc2)c1 | CC(C)(C)c1cc[nH+]c(Cc2ccccc2)c1 | 989.7
dimethylamino: CN(C)c1ccnc(Cc2ccccc2)c1 | CN(C)c1cc[nH+]c(Cc2ccccc2)c1 | 1030.6